## Computed enthalpies of homolysis of NC=COCCCO (isolated molecules, 298.15 K, from a machine-learned potential, ±1.9 kJ/mol)

| bond | radicals formed | enthalpy of homolysis (kJ/mol) |
| --- | --- | --- |
| C-N | amino radical, [NH2] + [CH]=COCCCO | 422.7 |
| C-O | [CH]=CN + [O]CCCO | 419.5 |
| C-O | NC=C[O] + [CH2]CCO | 214.0 |
| C-C | [CH2]OC=CN + [CH2]CO | 371.4 |
| C-C | [CH2]COC=CN + [CH2]O | 372.3 |
| C-O | [CH2]CCOC=CN + hydroxyl radical, [OH] | 401.4 |
| N-H | [NH]C=COCCCO + hydrogen atom, [H] | 354.2 |
| C-H | N[C]=COCCCO + hydrogen atom, [H] | 443.5 |
| C-H | NC=[C]OCCCO + hydrogen atom, [H] | 459.1 |
| C-H | NC=CO[CH]CCO + hydrogen atom, [H] | 400.7 |
| C-H | NC=COC[CH]CO + hydrogen atom, [H] | 422.9 |
| C-H | NC=COCC[CH]O + hydrogen atom, [H] | 404.4 |
| O-H | NC=COCCC[O] + hydrogen atom, [H] | 442.7 |